**Conformers (calculated, isolated molecules, atoms numbered as in the SMILES, hydrogens last, ±0.004 eV)**

**OB(O)[C@@]12CCCC[C@H]1CCN2**

{"conformer": "1", "shape": "H13-O1-B2-O3 -179°; O1-B2-O3-H14 0°; O1-B2-C4-C5 102°; B2 on C4 axial; N12 on C4 equatorial; C10 on C9 equatorial; hydrogen bond O1-H···N12 2.02 Å", "relative_energy_ev": 0.000}
{"conformer": "2", "shape": "H13-O1-B2-O3 177°; O1-B2-O3-H14 0°; O1-B2-C4-C5 37°; B2 on C4 axial; N12 on C4 equatorial; C10 on C9 equatorial", "relative_energy_ev": 0.232}
{"conformer": "3", "shape": "H13-O1-B2-O3 2°; O1-B2-O3-H14 -4°; O1-B2-C4-C5 -160°; B2 on C4 axial; N12 on C4 equatorial; C10 on C9 equatorial", "relative_energy_ev": 0.347}
{"conformer": "4", "shape": "H13-O1-B2-O3 0°; O1-B2-O3-H14 0°; O1-B2-C4-C5 46°; B2 on C4 axial; N12 on C4 equatorial; C10 on C9 equatorial", "relative_energy_ev": 0.350}
{"conformer": "5", "shape": "H13-O1-B2-O3 0°; O1-B2-O3-H14 -179°; O1-B2-C4-C5 46°", "relative_energy_ev": 0.466}

**OB(O)[C@@]12CCCC[C@@H]1NCN2**

{"conformer": "1", "shape": "H13-O1-B2-O3 179°; O1-B2-O3-H14 2°; O1-B2-C4-C5 104°; B2 on C4 equatorial; N12 on C4 axial; N10 on C9 equatorial; hydrogen bond O1-H···N12 2.12 Å", "relative_energy_ev": 0.000}
{"conformer": "2", "shape": "H13-O1-B2-O3 -179°; O1-B2-O3-H14 0°; O1-B2-C4-C5 111°; hydrogen bond O1-H···N12 2.06 Å", "relative_energy_ev": 0.010}
{"conformer": "3", "shape": "H13-O1-B2-O3 0°; O1-B2-O3-H14 -177°; O1-B2-C4-C5 11°; hydrogen bond O3-H···N10 2.06 Å", "relative_energy_ev": 0.167}
{"conformer": "4", "shape": "H13-O1-B2-O3 2°; O1-B2-O3-H14 -3°; O1-B2-C4-C5 -168°; B2 on C4 equatorial; N12 on C4 axial; N10 on C9 equatorial; hydrogen bond N10-H···O1 2.26 Å", "relative_energy_ev": 0.277}
{"conformer": "5", "shape": "H13-O1-B2-O3 -1°; O1-B2-O3-H14 2°; O1-B2-C4-C5 -74°; B2 on C4 equatorial; N12 on C4 axial; N10 on C9 equatorial", "relative_energy_ev": 0.301}

**OB(O)[C@@]12CCCC[C@H]1NCN2**

{"conformer": "1", "shape": "H13-O1-B2-O3 -3°; O1-B2-O3-H14 -179°; O1-B2-C4-C5 26°; B2 on C4 axial; N12 on C4 equatorial; N10 on C9 equatorial; hydrogen bond O3-H···N10 1.92 Å", "relative_energy_ev": 0.000}
{"conformer": "2", "shape": "H13-O1-B2-O3 -179°; O1-B2-O3-H14 0°; O1-B2-C4-C5 106°; B2 on C4 axial; N12 on C4 equatorial; N10 on C9 equatorial; hydrogen bond O1-H···N12 2.03 Å", "relative_energy_ev": 0.008}
{"conformer": "3", "shape": "H13-O1-B2-O3 -4°; O1-B2-O3-H14 3°; O1-B2-C4-C5 24°; B2 on C4 axial; N12 on C4 equatorial; N10 on C9 equatorial; hydrogen bond N10-H···O3 2.27 Å", "relative_energy_ev": 0.285}